## Dissociation curves (calculated, gas phase, molecules kept rigid in the shapes that they have in contact, zero with the same shapes far apart, ±0.1 kcal/mol)

### F[C@@H]([SiH3])Cl and fluoromethane (CF), Si···F

distance (Å)	interaction energy (kcal/mol)
2.96	-2.2
3.16	-3.4
3.36	-3.7
3.56	-3.6
3.76	-3.2
4.06	-2.5
4.36	-2.0
4.86	-1.3
5.36	-0.8
6.36	-0.4
7.36	-0.2
9.36	-0.1

### OC[C@@H]([SiH3])Br and OC=O, O···H

distance (Å)	interaction energy (kcal/mol)
1.41	-4.3
1.61	-10.1
1.81	-11.3
2.01	-10.7
2.21	-9.3
2.51	-7.2
2.81	-5.3
3.31	-3.2
3.81	-2.0
4.81	-0.8
5.81	-0.4
7.81	-0.1

### SC#CCS and acetone (CC(C)=O), C···C

distance (Å)	interaction energy (kcal/mol)
2.89	-2.8
3.09	-5.7
3.29	-6.3
3.49	-5.9
3.69	-5.2
3.99	-4.0
4.29	-3.0
4.79	-1.8
5.29	-1.1
6.29	-0.5
7.29	-0.2
9.29	-0.1

### CS[C@@H]1CO1 and ethylene (C=C), C···C

distance (Å)	interaction energy (kcal/mol)
3.22	-1.1
3.42	-2.3
3.62	-2.5
3.82	-2.4
4.02	-2.1
4.32	-1.6
4.62	-1.2
5.12	-0.7
5.62	-0.4
6.62	-0.2
7.62	-0.1
9.62	0.0

### FCCCBr and furan (c1ccoc1), C···C

distance (Å)	interaction energy (kcal/mol)
3.06	-2.3
3.26	-3.9
3.46	-4.3
3.66	-4.1
3.86	-3.6
4.16	-2.8
4.46	-2.1
4.96	-1.3
5.46	-0.8
6.46	-0.3
7.46	-0.2
9.46	0.0

### OB(O)[C@@H](O)Cl and fluorobenzene (Fc1ccccc1), Cl···C

distance (Å)	interaction energy (kcal/mol)
3.36	-2.0
3.56	-4.2
3.76	-4.6
3.96	-4.4
4.16	-3.8
4.46	-2.9
4.76	-2.2
5.26	-1.3
5.76	-0.8
6.76	-0.4
7.76	-0.2
9.76	-0.1